# Computed vibrations (gas phase, harmonic)

## CN(C1CCSCC1)[C@@H]1CCC[C@@]23COCC[C@@H]2C[C@@H]13, C17H29NOS

Vibrational wavenumbers, cm⁻¹: 37, 46, 55, 87, 111, 138, 158, 172, 193, 222, 250, 259, 263, 269, 288, 296, 342, 348, 356, 384, 407, 418, 438, 473, 479, 493, 521, 554, 560, 609, 611, 680, 694, 714, 718, 797, 802, 824, 853, 873, 885, 893, 915, 921, 927, 936, 961, 972, 980, 992, 1000, 1009, 1022, 1035, 1063, 1070, 1075, 1076, 1092, 1095, 1116, 1121, 1142, 1148, 1153, 1163, 1164, 1178, 1203, 1213, 1224, 1231, 1244, 1250, 1255, 1260, 1270, 1272, 1281, 1302, 1306, 1315, 1326, 1330, 1340, 1350, 1356, 1361, 1365, 1379, 1383, 1384, 1386, 1398, 1408, 1415, 1422, 1430, 1462, 1469, 1476, 1477, 1478, 1484, 1489, 1492, 1494, 1501, 1504, 1504, 1517, 1522, 2960, 2982, 2984, 3002, 3006, 3013, 3017, 3023, 3026, 3028, 3031, 3032, 3043, 3049, 3055, 3062, 3065, 3067, 3071, 3073, 3077, 3082, 3084, 3092, 3102, 3104, 3108, 3113, 3118
Zero-point energy: 278.6 kcal/mol
Entropy at 298.15 K (vibrations below 60 cm^-1 counted as 60): 571.2 J/(mol K)
Rotational constants (GHz): 0.640, 0.155, 0.149

## CN(C1CCSCC1)[C@@H]1CCC[C@@]23COCC[C@@H]2C[C@H]13, C17H29NOS

Vibrational wavenumbers, cm⁻¹: 35, 48, 56, 94, 103, 150, 160, 185, 198, 230, 243, 262, 271, 282, 303, 310, 331, 345, 388, 391, 402, 423, 440, 473, 488, 490, 505, 547, 577, 626, 650, 678, 688, 716, 732, 779, 800, 816, 820, 869, 879, 885, 916, 918, 926, 941, 963, 979, 985, 989, 1010, 1022, 1028, 1034, 1044, 1051, 1071, 1080, 1098, 1104, 1106, 1134, 1141, 1144, 1150, 1153, 1165, 1188, 1205, 1217, 1221, 1226, 1241, 1247, 1254, 1262, 1271, 1276, 1285, 1302, 1309, 1329, 1331, 1337, 1342, 1346, 1358, 1359, 1364, 1366, 1377, 1383, 1390, 1395, 1402, 1417, 1420, 1432, 1463, 1469, 1476, 1478, 1478, 1489, 1490, 1495, 1501, 1506, 1510, 1513, 1522, 1525, 2900, 2962, 2978, 3007, 3025, 3026, 3027, 3029, 3029, 3031, 3033, 3037, 3048, 3052, 3058, 3061, 3072, 3076, 3080, 3087, 3090, 3095, 3100, 3103, 3104, 3104, 3118, 3121, 3138
Zero-point energy: 279.0 kcal/mol
Entropy at 298.15 K (vibrations below 60 cm^-1 counted as 60): 566.9 J/(mol K)
Rotational constants (GHz): 0.534, 0.196, 0.167

## CN(C1CCSCC1)[C@@H]1CCC[C@@]23COCC[C@H]2C[C@@H]13, C17H29NOS

Vibrational wavenumbers, cm⁻¹: 28, 48, 55, 90, 118, 150, 153, 172, 202, 219, 240, 244, 252, 266, 299, 329, 340, 348, 357, 398, 406, 422, 442, 471, 476, 499, 515, 524, 532, 596, 647, 678, 685, 716, 754, 788, 800, 819, 836, 838, 889, 900, 912, 919, 935, 958, 959, 962, 971, 991, 1009, 1019, 1031, 1048, 1056, 1068, 1070, 1083, 1097, 1101, 1118, 1126, 1138, 1141, 1149, 1163, 1176, 1181, 1198, 1203, 1213, 1224, 1231, 1250, 1257, 1262, 1269, 1276, 1288, 1292, 1298, 1302, 1314, 1330, 1330, 1341, 1346, 1350, 1362, 1368, 1378, 1381, 1389, 1391, 1404, 1405, 1424, 1444, 1461, 1469, 1476, 1478, 1489, 1491, 1493, 1495, 1501, 1503, 1507, 1510, 1519, 1525, 2894, 2955, 2974, 2982, 2989, 3026, 3030, 3032, 3034, 3037, 3040, 3042, 3048, 3049, 3056, 3061, 3080, 3082, 3090, 3092, 3094, 3099, 3102, 3106, 3107, 3109, 3115, 3116, 3145
Zero-point energy: 278.7 kcal/mol
Entropy at 298.15 K (vibrations below 60 cm^-1 counted as 60): 570.1 J/(mol K)
Rotational constants (GHz): 0.610, 0.168, 0.148